Calculated positions (Å) and forces (eV/Å, ±0.009), a distorted molecule. Atoms in the order of the SMILES, hydrogens last

FCC=C=CC1CCC1:

Energy above the relaxed shape: 4.782 eV

F1: at (3.589, 0.651, -0.625); force (0.114, 1.793, 1.606)
C2: at (3.078, 1.353, 0.609); force (-15.857, -16.139, -8.770)
C3: at (1.707, 1.824, 0.169); force (0.796, 1.092, 1.275)
C4: at (0.462, 1.575, 0.526); force (0.919, -1.349, 1.124)
C5: at (-0.633, 1.034, 1.021); force (-0.778, -1.676, -4.050)
C6: at (-1.511, 0.006, 0.105); force (1.836, 0.385, 0.327)
C7: at (-1.515, -1.498, 0.561); force (-2.367, 1.102, -1.825)
C8: at (-1.527, -1.839, -0.956); force (5.657, -3.505, 2.252)
C9: at (-0.932, -0.510, -1.281); force (4.251, -0.091, 3.654)
H10: at (3.703, 1.749, 1.026); force (12.047, 8.467, 7.851)
H11: at (2.648, 0.198, 1.176); force (1.914, 3.532, -0.631)
H12: at (1.875, 2.666, -0.390); force (-0.221, 2.213, -1.778)
H13: at (-1.078, 1.279, 1.919); force (-0.685, 0.813, 1.744)
H14: at (-2.505, 0.354, -0.151); force (-0.283, 0.368, 0.744)
H15: at (-0.649, -1.779, 1.047); force (2.003, -0.394, 0.696)
H16: at (-2.344, -1.901, 1.118); force (-0.467, 0.202, 0.337)
H17: at (-2.435, -1.897, -1.337); force (-4.247, -0.713, -1.533)
H18: at (-0.891, -2.886, -1.115); force (-1.663, 2.733, -0.315)
H19: at (-1.139, -0.035, -2.169); force (-0.526, 1.134, -1.840)
H20: at (0.254, -0.536, -1.081); force (-2.443, 0.033, -0.865)